**Bond lengths and angles of CC(=O)NC/C=N\C[N+](=O)[O-], calculated (gas phase, atoms numbered as in the SMILES, hydrogens last)**

{"bond": "C1-C2", "length_angstrom": 1.505}
{"bond": "C2=O3", "length_angstrom": 1.220}
{"bond": "C2-N4", "length_angstrom": 1.359}
{"bond": "N4-C5", "length_angstrom": 1.449}
{"bond": "C5-C6", "length_angstrom": 1.509}
{"bond": "C6=N7", "length_angstrom": 1.270}
{"bond": "N7-C8", "length_angstrom": 1.437}
{"bond": "C8-N9", "length_angstrom": 1.514}
{"bond": "N9=O10", "length_angstrom": 1.219}
{"bond": "N9-O11", "length_angstrom": 1.220}

{"angle": "C1-C2-O3", "value_degrees": 122.5}
{"angle": "C1-C2-N4", "value_degrees": 116.4}
{"angle": "O3-C2-N4", "value_degrees": 121.2}
{"angle": "C2-N4-C5", "value_degrees": 119.5}
{"angle": "N4-C5-C6", "value_degrees": 109.9}
{"angle": "C5-C6-N7", "value_degrees": 129.8}
{"angle": "C6-N7-C8", "value_degrees": 118.6}
{"angle": "N7-C8-N9", "value_degrees": 112.3}
{"angle": "C8-N9-O10", "value_degrees": 115.9}
{"angle": "C8-N9-O11", "value_degrees": 118.5}
{"angle": "O10-N9-O11", "value_degrees": 125.5}